Calculated effects of one substituent (isolated molecules, 298.15 K, from a machine-learned potential, ±0.03 eV)

**Bond dissociation enthalpy**

| substituent | molecule | product | bond dissociation enthalpy (eV) |
| --- | --- | --- | --- |
| vinyl | C=Cc1cc2ccc(-c3ccccc3)cc2o1 | C=Cc1cc2[c]cc(-c3ccccc3)cc2o1 + [H] | 4.917 |
| methoxy | COc1cc2ccc(-c3ccccc3)cc2o1 | COc1cc2[c]cc(-c3ccccc3)cc2o1 + [H] | 4.916 |
| aminomethyl | NCc1cc2ccc(-c3ccccc3)cc2o1 | NCc1cc2[c]cc(-c3ccccc3)cc2o1 + [H] | 4.914 |
| chloro | Clc1cc2ccc(-c3ccccc3)cc2o1 | Clc1cc2[c]cc(-c3ccccc3)cc2o1 + [H] | 4.928 |
| fluoro | Fc1cc2ccc(-c3ccccc3)cc2o1 | Fc1cc2[c]cc(-c3ccccc3)cc2o1 + [H] | 4.927 |
| bromo | Brc1cc2ccc(-c3ccccc3)cc2o1 | Brc1cc2[c]cc(-c3ccccc3)cc2o1 + [H] | 4.928 |
| H | c1ccc(-c2ccc3ccoc3c2)cc1 | [c]1cc(-c2ccccc2)cc2occc12 + [H] | 4.916 |
| methyl | Cc1cc2ccc(-c3ccccc3)cc2o1 | Cc1cc2[c]cc(-c3ccccc3)cc2o1 + [H] | 4.911 |
| cyclopropyl | c1ccc(-c2ccc3cc(C4CC4)oc3c2)cc1 | [c]1cc(-c2ccccc2)cc2oc(C3CC3)cc12 + [H] | 4.912 |
| dimethylamino | CN(C)c1cc2ccc(-c3ccccc3)cc2o1 | CN(C)c1cc2[c]cc(-c3ccccc3)cc2o1 + [H] | 4.911 |
| ethyl | CCc1cc2ccc(-c3ccccc3)cc2o1 | CCc1cc2[c]cc(-c3ccccc3)cc2o1 + [H] | 4.911 |
| isopropyl | CC(C)c1cc2ccc(-c3ccccc3)cc2o1 | CC(C)c1cc2[c]cc(-c3ccccc3)cc2o1 + [H] | 4.911 |

**Deprotonation enthalpy**

| substituent | molecule | product | deprotonation enthalpy (eV) |
| --- | --- | --- | --- |
| dimethoxyphosphoryl | COP(=O)(OC)C(C)CCC(N)=O | COP(=O)(OC)C(C)C[CH-]C(N)=O | 16.018 |
| amino | CC(N)CCC(N)=O | CC(N)C[CH-]C(N)=O | 16.028 |
| vinyl | C=CC(C)CCC(N)=O | C=CC(C)C[CH-]C(N)=O | 16.198 |
| benzyl | CC(CCC(N)=O)Cc1ccccc1 | CC(C[CH-]C(N)=O)Cc1ccccc1 | 16.048 |
| methoxycarbonyl | COC(=O)C(C)CCC(N)=O | COC(=O)C(C)C[CH-]C(N)=O | 16.083 |
| methylsulfonyloxy | CC(CCC(N)=O)OS(C)(=O)=O | CC(C[CH-]C(N)=O)OS(C)(=O)=O | 15.718 |
| aminomethyl | CC(CN)CCC(N)=O | CC(CN)C[CH-]C(N)=O | 16.127 |
| methylsulfonyl | CC(CCC(N)=O)S(C)(=O)=O | CC(C[CH-]C(N)=O)S(C)(=O)=O | 15.639 |
| tert-butyl | CC(CCC(N)=O)C(C)(C)C | CC(C[CH-]C(N)=O)C(C)(C)C | 16.140 |
| methoxy | COC(C)CCC(N)=O | COC(C)C[CH-]C(N)=O | 16.101 |
| chloro | CC(Cl)CCC(N)=O | CC(Cl)C[CH-]C(N)=O | 15.881 |
| hydroxymethyl | CC(CO)CCC(N)=O | CC(CO)C[CH-]C(N)=O | 15.678 |

| substituent | molecule | product | deprotonation enthalpy (eV) |
| --- | --- | --- | --- |
| methylsulfonyl | CS(=O)(=O)NC(=S)Nc1ccc(C(F)(F)F)cc1 | CS(=O)(=O)[N-]C(=S)Nc1ccc(C(F)(F)F)cc1 | 13.694 |
| cyclopropyl | FC(F)(F)c1ccc(NC(=S)NC2CC2)cc1 | FC(F)(F)c1ccc(NC(=S)[N-]C2CC2)cc1 | 14.308 |
| cyclobutyl | FC(F)(F)c1ccc(NC(=S)NC2CCC2)cc1 | FC(F)(F)c1ccc(NC(=S)[N-]C2CCC2)cc1 | 14.333 |
| hydroxymethyl | OCNC(=S)Nc1ccc(C(F)(F)F)cc1 | OC[N-]C(=S)Nc1ccc(C(F)(F)F)cc1 | 14.209 |
| methoxymethyl | COCNC(=S)Nc1ccc(C(F)(F)F)cc1 | COC[N-]C(=S)Nc1ccc(C(F)(F)F)cc1 | 14.260 |
| H | NC(=S)Nc1ccc(C(F)(F)F)cc1 | [NH-]C(=S)Nc1ccc(C(F)(F)F)cc1 | 14.364 |
| acetyl | CC(=O)NC(=S)Nc1ccc(C(F)(F)F)cc1 | CC(=O)[N-]C(=S)Nc1ccc(C(F)(F)F)cc1 | 14.374 |
| methoxy | CONC(=S)Nc1ccc(C(F)(F)F)cc1 | CO[N-]C(=S)Nc1ccc(C(F)(F)F)cc1 | 14.207 |